Molecules relaxed and distorted: computed positions (Å); atoms in the order of the SMILES, hydrogens last

COC(=O)/C(CCC#N)=N/O

0.435 eV higher:
atom	x (Å)	y (Å)	z (Å)
C1	3.340	1.032	-0.485
O2	2.017	1.262	0.038
C3	1.104	0.341	-0.444
O4	1.330	-0.471	-1.214
C5	-0.238	0.611	0.198
C6	-1.390	-0.216	-0.420
C7	-1.543	-1.536	0.284
C8	-2.666	-2.300	-0.255
N9	-3.570	-2.903	-0.719
N10	-0.334	1.341	1.215
O11	-1.659	1.363	1.687
H12	3.705	0.062	-0.239
H13	3.327	1.123	-1.612
H14	3.947	1.784	-0.041
H15	-2.296	0.386	-0.335
H16	-1.158	-0.344	-1.463
H17	-1.693	-1.399	1.354
H18	-0.639	-2.139	0.154
H19	-1.573	1.992	2.383

Relaxed:
atom	x (Å)	y (Å)	z (Å)
C1	3.328	1.045	-0.496
O2	2.009	1.255	0.027
C3	1.105	0.388	-0.412
O4	1.332	-0.501	-1.198
C5	-0.259	0.583	0.164
C6	-1.382	-0.200	-0.439
C7	-1.529	-1.554	0.272
C8	-2.649	-2.318	-0.274
N9	-3.541	-2.900	-0.723
N10	-0.348	1.352	1.184
O11	-1.647	1.385	1.675
H12	3.685	0.054	-0.230
H13	3.324	1.145	-1.577
H14	3.942	1.813	-0.040
H15	-2.306	0.365	-0.342
H16	-1.172	-0.370	-1.492
H17	-1.700	-1.401	1.337
H18	-0.617	-2.137	0.151
H19	-1.575	1.997	2.412

CC(=O)Cc1cc([S@@](C)=O)[nH]n1

Relaxed:
atom	x (Å)	y (Å)	z (Å)
C1	-2.762	-1.644	0.475
C2	-2.111	-1.466	-0.867
O3	-2.647	-0.886	-1.785
C4	-0.706	-2.032	-1.012
C5	0.278	-1.080	-0.411
C6	0.753	0.129	-0.962
C7	1.584	0.635	0.016
S8	2.646	2.046	0.175
C9	1.338	3.273	0.279
O10	3.227	1.909	1.534
N11	1.571	-0.240	1.039
N12	0.780	-1.296	0.806
H13	-2.066	-1.378	1.270
H14	-3.011	-2.698	0.608
H15	-3.667	-1.047	0.536
H16	-0.503	-2.171	-2.072
H17	-0.625	-2.986	-0.491
H18	0.520	0.554	-1.922
H19	1.823	4.239	0.399
H20	0.762	3.247	-0.644
H21	0.715	3.040	1.139
H22	2.106	-0.148	1.887

0.589 eV higher:
atom	x (Å)	y (Å)	z (Å)
C1	-2.762	-1.644	0.475
C2	-2.111	-1.466	-0.867
O3	-2.647	-0.886	-1.785
C4	-0.682	-2.048	-1.139
C5	0.278	-1.080	-0.411
C6	0.753	0.129	-0.962
C7	1.584	0.635	0.016
S8	2.646	2.046	0.175
C9	1.338	3.273	0.279
O10	3.227	1.909	1.534
N11	1.571	-0.240	1.039
N12	0.780	-1.296	0.806
H13	-2.066	-1.378	1.270
H14	-3.011	-2.698	0.608
H15	-3.667	-1.047	0.536
H16	-0.503	-2.171	-2.072
H17	-0.625	-2.986	-0.491
H18	0.520	0.554	-1.922
H19	1.823	4.239	0.399
H20	0.762	3.247	-0.644
H21	0.715	3.040	1.139
H22	2.106	-0.148	1.887